# Vibrations (computed, gas phase, harmonic)

## C=Cc1ccnc(S)n1, C6H6N2S

Frequencies (harmonic, cm-1): 87, 161, 164, 199, 312, 327, 428, 437, 460, 538, 586, 720, 722, 803, 861, 882, 936, 975, 1000, 1002, 1012, 1076, 1118, 1211, 1234, 1266, 1329, 1384, 1445, 1472, 1585, 1613, 1684, 2722, 3160, 3178, 3180, 3214, 3261
Zero-point energy: 68.3 kcal/mol
Entropy at 298.15 K (vibrations below 60 cm^-1 counted as 60): 373.1 J/(mol K)
Rotational constants (GHz): 2.348, 1.082, 0.741

## C=Cc1nccc(C(F)(F)F)n1, C7H5F3N2

Frequencies (harmonic, cm-1): 27, 92, 123, 134, 193, 247, 322, 334, 408, 431, 482, 517, 575, 605, 620, 677, 748, 764, 835, 872, 890, 977, 1007, 1009, 1022, 1054, 1119, 1164, 1207, 1214, 1236, 1271, 1321, 1368, 1417, 1466, 1486, 1619, 1621, 1681, 3162, 3184, 3204, 3241, 3261
Zero-point energy: 71.8 kcal/mol
Entropy at 298.15 K (vibrations below 60 cm^-1 counted as 60): 415.0 J/(mol K)
Rotational constants (GHz): 1.598, 0.686, 0.524

## C=Cc1nccc(CC)n1, C8H10N2

Frequencies (harmonic, cm-1): 40, 91, 126, 184, 194, 238, 299, 379, 431, 482, 535, 591, 603, 724, 747, 796, 834, 860, 909, 966, 1000, 1005, 1008, 1024, 1058, 1093, 1106, 1128, 1221, 1251, 1277, 1302, 1320, 1373, 1409, 1415, 1460, 1481, 1491, 1505, 1517, 1603, 1621, 1682, 3044, 3055, 3100, 3122, 3134, 3160, 3174, 3198, 3210, 3258
Zero-point energy: 104.1 kcal/mol
Entropy at 298.15 K (vibrations below 60 cm^-1 counted as 60): 399.2 J/(mol K)
Rotational constants (GHz): 1.985, 1.103, 0.748